Computed electron affinities of radicals (gas phase, 298.15 K, ±2 kJ/mol)

radical,anion,electron affinity (kJ/mol)
[NH]Cn1nccc1N,[NH-]Cn1nccc1N,181
[NH]c1ccnn1CN,[NH-]c1ccnn1CN,170
[NH]Cn1nnnc1N,[NH-]Cn1nnnc1N,234
[NH]c1nnnn1CN,[NH-]c1nnnn1CN,262
N[N]C(O)n1ccnc1,N[N-]C(O)n1ccnc1,141
[NH]NC1(F)CC(N)CS1,[NH-]NC1(F)CC(N)CS1,68
[NH]C1CSC(F)(NN)C1,[NH-]C1CSC(F)(NN)C1,145
[NH]NC1(N)NCCO1,[NH-]NC1(N)NCCO1,56
[NH]C1(NN)NCCO1,[NH-]C1(NN)NCCO1,176
NNC1(N)[N]CCO1,NNC1(N)[N-]CCO1,154
NNC1([S])CC(CO)C1,NNC1([S-])CC(CO)C1,258
NNC1(S)CC(C[O])C1,NNC1(S)CC(C[O-])C1,241
NNC1([S])CCNCC1,NNC1([S-])CCNCC1,240
NNC1(S)CC[N]CC1,NNC1(S)CC[N-]CC1,106
[NH]NC12CCC1CNC2,[NH-]NC12CCC1CNC2,41
N[N]C12CCC1CNC2,N[N-]C12CCC1CNC2,40
NNC12CCC1C[N]C2,NNC12CCC1C[N-]C2,104
[NH]NC1C(C=O)C1C=O,[NH-]NC1C(C=O)C1C=O,65
NNC1[C](C=O)C1C=O,NNC1[C-](C=O)C1C=O,255
N[N]C1CC(Br)NN1,N[N-]C1CC(Br)NN1,83
[NH]NC1CC(N)(CO)C1,[NH-]NC1CC(N)(CO)C1,29
N[N]C1CC(N)(CO)C1,N[N-]C1CC(N)(CO)C1,43
[NH]C1(CO)CC(NN)C1,[NH-]C1(CO)CC(NN)C1,162
NNC1CC(N)(C[O])C1,NNC1CC(N)(C[O-])C1,217
[NH]NC1CC1NCCO,[NH-]NC1CC1NCCO,39
N[N]C1CC1NCCO,N[N-]C1CC1NCCO,69
NNC1CC1[N]CCO,NNC1CC1[N-]CCO,143
NNC1CC1NCC[O],NNC1CC1NCC[O-],224